Calculated tautomers (gas phase, 298.15 K, machine-learned potential, ±0.016 eV):

tautomer A: tautomer B, ΔH (A to B) (eV), ΔG (A to B) (eV), B at equilibrium (%)
- CCc1cncnc1C: C=C1NC=NC=C1CC, 0.757, 0.786, <1
- CCc1cncnc1C: C=C1N=CNC=C1CC, 0.839, 0.852, <1
- O=C(CO)C(O)O: O=CC(O)C(O)O, 0.042, 0.074, 5
- O=C(CO)C(O)O: OC=C(O)C(O)O, 0.301, 0.322, <1
- O=C(CO)C(O)O: O=C(O)C(O)CO, -0.674, -0.637, >99
- O=C(CO)C(O)O: OCC(O)=C(O)O, 0.425, 0.405, <1
- CSCC(=O)N(C)CO: CSC=C(O)N(C)CO, 0.793, 0.798, <1
- NCN1CC(O)CC1=O: NCN1CC(O)C=C1O, 1.010, 1.039, <1